## Conformers, calculated (gas phase, atoms numbered as in the SMILES, hydrogens last, from a machine-learned potential, ±0.4 kJ/mol)

### CCO[C@H]1CC[C@@H](/N=N/[C@]2(NN)CN2)C1

conformer	shape	relative energy (kJ/mol)
1	C1-C2-O3-C4 173°; C2-O3-C4-C5 76°; C6-C7-N8-N9 -121°; N8-N9-C10-N11 -159°; N9-C10-N11-N12 63°; hydrogen bond N14-H···N8 2.17 Å	0.00
2	C1-C2-O3-C4 174°; C2-O3-C4-C5 77°; C6-C7-N8-N9 -119°; N8-N9-C10-N11 -153°; N9-C10-N11-N12 -76°	1.56
3	C1-C2-O3-C4 176°; C2-O3-C4-C5 70°; C6-C7-N8-N9 -127°; N8-N9-C10-N11 -152°; N9-C10-N11-N12 -75°	2.34
4	C1-C2-O3-C4 176°; C2-O3-C4-C5 69°; C6-C7-N8-N9 -58°; N8-N9-C10-N11 -157°; N9-C10-N11-N12 79°	8.44
5	C1-C2-O3-C4 179°; C2-O3-C4-C5 171°; C6-C7-N8-N9 -141°; N8-N9-C10-N11 83°; N9-C10-N11-N12 -67°; hydrogen bond N12-H···N8 2.18 Å	14.46

### C=CCCSCOC(F)(F)F

conformer	shape	relative energy (kJ/mol)
1	C1-C2-C3-C4 -114°; C2-C3-C4-S5 -178°; C3-C4-S5-C6 -69°; C4-S5-C6-O7 -67°; S5-C6-O7-C8 151°	0.00
2	C1-C2-C3-C4 -115°; C2-C3-C4-S5 -178°; C3-C4-S5-C6 73°; C4-S5-C6-O7 68°; S5-C6-O7-C8 -161°	0.37
3	C1-C2-C3-C4 116°; C2-C3-C4-S5 179°; C3-C4-S5-C6 179°; C4-S5-C6-O7 71°; S5-C6-O7-C8 -175°	1.87
4	C1-C2-C3-C4 -117°; C2-C3-C4-S5 -176°; C3-C4-S5-C6 -179°; C4-S5-C6-O7 72°; S5-C6-O7-C8 -174°	2.18
5	C1-C2-C3-C4 117°; C2-C3-C4-S5 -63°; C3-C4-S5-C6 -74°; C4-S5-C6-O7 81°; S5-C6-O7-C8 179°	2.39

### NC(=O)[C@H]1C(=O)NC(=O)[C@@H]1C(F)F

conformer	shape	relative energy (kJ/mol)
1	H14-N1-C2-O3 165°; N1-C2-C4-C5 54°; C8-C10-C11-F12 -62°; hydrogen bond N1-H···O6 2.17 Å	0.00
2	H14-N1-C2-O3 170°; N1-C2-C4-C5 39°; C8-C10-C11-F12 -56°; hydrogen bond N1-H···O6 2.06 Å	8.66
3	H14-N1-C2-O3 163°; N1-C2-C4-C5 54°; C8-C10-C11-F12 -170°; hydrogen bond N1-H···O6 2.16 Å	14.66